Geometry and vibrations (calculated, gas phase, Å, at the energy minimum)

CC(C)[C@@H](C)O[C@@]1(O)CS[C@H](OC(=O)[C@]2(F)CCN2)C[C@H]1N, C14H25FN2O4S

Frequencies (harmonic, cm-1): 20, 25, 30, 35, 56, 62, 70, 96, 122, 130, 148, 174, 203, 206, 223, 240, 249, 257, 274, 283, 291, 300, 316, 328, 341, 367, 376, 387, 397, 405, 437, 457, 469, 508, 544, 569, 589, 600, 643, 657, 687, 735, 758, 770, 788, 799, 808, 840, 851, 872, 903, 907, 919, 932, 934, 951, 969, 973, 991, 1015, 1030, 1031, 1042, 1067, 1098, 1105, 1118, 1120, 1132, 1145, 1156, 1157, 1171, 1190, 1197, 1202, 1220, 1226, 1230, 1255, 1283, 1288, 1307, 1328, 1337, 1346, 1348, 1353, 1382, 1384, 1393, 1397, 1403, 1411, 1417, 1422, 1424, 1452, 1471, 1481, 1482, 1492, 1495, 1496, 1513, 1513, 1521, 1533, 1641, 1801, 3031, 3034, 3040, 3048, 3048, 3052, 3061, 3067, 3072, 3103, 3104, 3107, 3109, 3110, 3116, 3116, 3127, 3128, 3128, 3130, 3186, 3504, 3576, 3598, 3682
Zero-point energy: 249.6 kcal/mol
Entropy at 298.15 K (vibrations below 60 cm^-1 counted as 60): 671.5 J/(mol K)
Rotational constants (GHz): 0.686, 0.117, 0.113

47
C14H25FN2O4S
C -3.9947 -2.5624 0.6144
C -2.8063 -2.7796 1.5425
C -2.9299 -4.1009 2.2917
C -1.4658 -2.6767 0.8116
C -1.3069 -3.6275 -0.3595
O -1.3260 -1.3383 0.3122
C -0.3117 -0.5564 0.8989
O -0.3856 -0.5692 2.2962
C 1.0916 -1.0367 0.5439
S 1.4142 -1.0814 -1.2318
C 0.9146 0.5843 -1.6510
O 1.8952 1.5045 -1.1068
C 2.0291 2.6657 -1.7548
O 1.4229 2.9905 -2.7418
C 3.0870 3.5193 -1.0812
F 2.6326 3.7427 0.2263
C 3.5595 4.8229 -1.7179
C 4.9804 4.3576 -1.3211
N 4.4153 3.0029 -1.1401
C -0.4628 0.9576 -1.1282
C -0.5606 0.8660 0.3911
N -1.8428 1.2871 0.9463
H -4.9159 -2.4774 1.1906
H -4.1140 -3.3993 -0.0749
H -3.8743 -1.6533 0.0262
H -2.7933 -1.9722 2.2789
H -2.0805 -4.2615 2.9566
H -2.9865 -4.9442 1.6027
H -3.8362 -4.1117 2.8966
H -0.6822 -2.8627 1.5492
H -2.0257 -3.3897 -1.1419
H -1.4564 -4.6611 -0.0491
H -0.3105 -3.5332 -0.7867
H -1.1012 0.0501 2.5053
H 1.8173 -0.3941 1.0387
H 1.2407 -2.0537 0.9050
H 0.9471 0.6518 -2.7368
H 3.3883 4.8416 -2.7888
H 3.1734 5.7191 -1.2453
H 5.7492 4.4121 -2.0866
H 5.3348 4.8187 -0.3994
H 4.7203 2.4027 -0.3878
H -0.6823 1.9787 -1.4471
H -1.1965 0.2905 -1.5809
H 0.2112 1.4940 0.8401
H -2.5953 0.8025 0.4729
H -1.9809 2.2801 0.8217

CC(C)[C@@H](C)O[C@@H]1CS[C@@H](S(=O)(=O)Nc2ccccc2)N1, C14H22N2O3S2

Frequencies (harmonic, cm-1): 18, 28, 38, 44, 54, 64, 86, 99, 128, 137, 167, 203, 217, 234, 243, 250, 270, 283, 290, 301, 339, 346, 366, 385, 402, 418, 493, 502, 507, 527, 547, 558, 593, 608, 625, 640, 675, 701, 718, 760, 771, 775, 796, 836, 852, 862, 902, 921, 926, 929, 938, 960, 966, 975, 988, 1007, 1011, 1018, 1044, 1050, 1052, 1094, 1104, 1127, 1138, 1165, 1174, 1178, 1190, 1198, 1216, 1221, 1230, 1252, 1262, 1293, 1306, 1327, 1334, 1350, 1362, 1375, 1380, 1400, 1403, 1407, 1414, 1426, 1449, 1474, 1488, 1492, 1494, 1503, 1510, 1512, 1518, 1524, 1532, 1640, 1649, 3011, 3019, 3024, 3030, 3040, 3044, 3073, 3077, 3102, 3112, 3115, 3120, 3124, 3138, 3143, 3173, 3190, 3198, 3211, 3229, 3522, 3555
Zero-point energy: 224.2 kcal/mol
Entropy at 298.15 K (vibrations below 60 cm^-1 counted as 60): 636.6 J/(mol K)
Rotational constants (GHz): 0.398, 0.180, 0.153

43
C14H22N2O3S2
C -4.6702 -0.3887 0.3347
C -3.7133 0.6576 0.8945
C -3.6580 1.8780 -0.0162
C -2.3099 0.0977 1.1242
C -2.2609 -1.0447 2.1202
O -1.7989 -0.3440 -0.1432
C -0.5160 0.1108 -0.4475
C -0.1987 -0.3572 -1.8672
S 0.3736 -2.0680 -1.6962
C 0.6952 -1.8345 0.1044
S 2.3461 -2.4045 0.5370
O 2.6363 -1.9161 1.8428
O 2.3767 -3.7917 0.2198
N 3.3883 -1.6928 -0.5178
C 3.5560 -0.2821 -0.5858
C 3.3762 0.3581 -1.8114
C 3.5533 1.7329 -1.9099
C 3.8898 2.4768 -0.7843
C 4.0740 1.8311 0.4341
C 3.9260 0.4526 0.5402
N 0.4683 -0.4542 0.4593
H -4.2895 -0.7835 -0.6071
H -5.6473 0.0559 0.1467
H -4.8105 -1.2218 1.0214
H -4.0771 0.9756 1.8766
H -3.2923 1.5972 -1.0043
H -4.6483 2.3158 -0.1370
H -2.9974 2.6466 0.3883
H -1.6721 0.9114 1.4852
H -2.7528 -1.9258 1.7117
H -1.2280 -1.2949 2.3524
H -2.7649 -0.7634 3.0454
H -0.4550 1.2016 -0.3659
H 0.5819 0.2656 -2.3001
H -1.0877 -0.3378 -2.4921
H 0.0319 -2.5043 0.6526
H 3.2900 -2.1319 -1.4241
H 3.0911 -0.2238 -2.6788
H 3.4181 2.2208 -2.8648
H 4.0176 3.5469 -0.8578
H 4.3517 2.3994 1.3103
H 4.0824 -0.0541 1.4796
H 1.3244 0.0871 0.4304